**Calculated bond lengths and angles (gas phase, atoms numbered as in the SMILES, hydrogens last)**

CC(C)(C)[C@H]1C[C@H](C(=O)Nc2ccc[nH]2)CO1:

bond	length (Å)
C1-C2	1.528
C2-C3	1.527
C2-C4	1.526
C2-C5	1.533
C5-C6	1.536
C6-C7	1.537
C7-C8	1.518
C8=O9	1.226
C8-N10	1.356
N10-C11	1.397
C11:C12	1.375
C12:C13	1.423
C13:C14	1.372
C14:N15	1.372
C7-C16	1.520
C16-O17	1.427
O17-C5	1.446
N15:C11	1.360

angle	value (degrees)
C1-C2-C3	109.4
C1-C2-C4	109.0
C1-C2-C5	108.1
C3-C2-C4	110.3
C3-C2-C5	108.5
C4-C2-C5	111.5
C2-C5-C6	116.4
C2-C5-O17	110.8
C6-C5-O17	105.9
C5-C6-C7	103.8
C6-C7-C8	111.2
C6-C7-C16	100.1
C8-C7-C16	114.4
C7-C8-O9	121.1

CC(C)(C)[C@H]1C[C@@H](C(=O)Nc2ccc[nH]2)CO1:

bond	length (Å)
C1-C2	1.527
C2-C3	1.528
C2-C4	1.528
C2-C5	1.528
C5-C6	1.541
C6-C7	1.550
C7-C8	1.515
C8=O9	1.226
C8-N10	1.357
N10-C11	1.396
C11:C12	1.375
C12:C13	1.424
C13:C14	1.372
C14:N15	1.373
C7-C16	1.531
C16-O17	1.420
O17-C5	1.431
N15:C11	1.360

angle	value (degrees)
C1-C2-C3	109.1
C1-C2-C4	110.0
C1-C2-C5	111.8
C3-C2-C4	109.3
C3-C2-C5	108.5
C4-C2-C5	108.1
C2-C5-C6	117.6
C2-C5-O17	110.2
C6-C5-O17	104.9
C5-C6-C7	104.2
C6-C7-C8	110.9
C6-C7-C16	102.0
C8-C7-C16	112.9
C7-C8-O9	122.1